## Conformers (calculated, gas phase, atoms numbered as in the SMILES, hydrogens last, machine-learned potential, ±0.4 kJ/mol)

### C#CCCC(=O)/C=C\Oc1ccccc1

| conformer | shape | relative energy (kJ/mol) |
| --- | --- | --- |
| 1 | C2-C3-C4-C5 179°; C3-C4-C5-O6 2°; C4-C5-C7-C8 -2°; C7-C8-O9-C10 164°; C8-O9-C10-C11 -37° | 0.0 |
| 2 | C2-C3-C4-C5 -172°; C3-C4-C5-O6 -101°; C4-C5-C7-C8 2°; C7-C8-O9-C10 166°; C8-O9-C10-C11 150° | 3.3 |
| 3 | C2-C3-C4-C5 -73°; C3-C4-C5-O6 -12°; C4-C5-C7-C8 6°; C7-C8-O9-C10 -160°; C8-O9-C10-C11 37° | 4.4 |
| 4 | C2-C3-C4-C5 73°; C3-C4-C5-O6 9°; C4-C5-C7-C8 -4°; C7-C8-O9-C10 -163°; C8-O9-C10-C11 37° | 4.9 |
| 5 | C2-C3-C4-C5 60°; C3-C4-C5-O6 -112°; C4-C5-C7-C8 15°; C7-C8-O9-C10 160°; C8-O9-C10-C11 -37° | 8.4 |

### C#CCS(=O)(=O)NCC(C)C

| conformer | shape | relative energy (kJ/mol) |
| --- | --- | --- |
| 1 | C2-C3-S4-O5 167°; C3-S4-N7-C8 62°; S4-N7-C8-C9 161°; N7-C8-C9-C10 174° | 0.0 |
| 2 | C2-C3-S4-O5 -61°; C3-S4-N7-C8 62°; S4-N7-C8-C9 162°; N7-C8-C9-C10 61° | 0.3 |
| 3 | C2-C3-S4-O5 59°; C3-S4-N7-C8 99°; S4-N7-C8-C9 -141°; N7-C8-C9-C10 176° | 3.2 |
| 4 | C2-C3-S4-O5 56°; C3-S4-N7-C8 103°; S4-N7-C8-C9 -166°; N7-C8-C9-C10 -174° | 3.5 |
| 5 | C2-C3-S4-O5 52°; C3-S4-N7-C8 -96°; S4-N7-C8-C9 167°; N7-C8-C9-C10 -175° | 7.6 |

### CC(=O)C/C(=N/O)OC(C)=O

| conformer | shape | relative energy (kJ/mol) |
| --- | --- | --- |
| 1 | C1-C2-C4-C5 -80°; C2-C4-C5-N6 115°; C5-N6-O7-H17 179°; C4-C5-O8-C9 102°; C5-O8-C9-C10 176° | 0.0 |
| 2 | C1-C2-C4-C5 164°; C2-C4-C5-N6 129°; C5-N6-O7-H17 179°; C4-C5-O8-C9 -23°; C5-O8-C9-C10 166° | 2.7 |
| 3 | C1-C2-C4-C5 167°; C2-C4-C5-N6 -127°; C5-N6-O7-H17 -180°; C4-C5-O8-C9 30°; C5-O8-C9-C10 -161° | 4.0 |
| 4 | C1-C2-C4-C5 85°; C2-C4-C5-N6 -118°; C5-N6-O7-H17 178°; C4-C5-O8-C9 67°; C5-O8-C9-C10 -170° | 5.0 |

### COc1ccc(CO[N+](=O)[O-])cc1

| conformer | shape | relative energy (kJ/mol) |
| --- | --- | --- |
| 1 | C1-O2-C3-C4 0°; C5-C6-C7-O8 -109°; C6-C7-O8-N9 77°; C7-O8-N9-O10 -173° | 0.0 |
| 2 | C1-O2-C3-C4 0°; C5-C6-C7-O8 -93°; C6-C7-O8-N9 -180°; C7-O8-N9-O10 0° | 1.8 |

### CCc1cc2ccc(C(C)=O)cc2o1

| conformer | shape | relative energy (kJ/mol) |
| --- | --- | --- |
| 1 | C1-C2-C3-C4 1°; C7-C8-C9-C10 0° | 0.0 |
| 2 | C1-C2-C3-C4 0°; C7-C8-C9-C10 178° | 0.3 |
| 3 | C1-C2-C3-C4 118°; C7-C8-C9-C10 -1° | 0.5 |
| 4 | C1-C2-C3-C4 115°; C7-C8-C9-C10 178° | 0.8 |